Conformers of O=S(=O)(Nc1cc2cnnnc2cn1)c1ccccc1, calculated (isolated molecules, atoms numbered as in the SMILES, hydrogens last, ±0.4 kJ/mol):

conformer	shape	relative energy (kJ/mol)
1	O1-S2-N4-C5 -56°; S2-N4-C5-C6 36°; O1-S2-C15-C16 -165°	0.0
2	O1-S2-N4-C5 -57°; S2-N4-C5-C6 40°; O1-S2-C15-C16 -165°	0.1
3	O1-S2-N4-C5 -172°; S2-N4-C5-C6 -34°; O1-S2-C15-C16 33°	0.1
4	O1-S2-N4-C5 -36°; S2-N4-C5-C6 155°; O1-S2-C15-C16 15°	14.7